# Isomers, computed (isolated molecules, 298.15 K)

## C8H10O3 (±0.9 kJ/mol)

| isomer | enthalpy above the lowest of these (kJ/mol) |
| --- | --- |
| CC#C[C@H](O)/C=C/CC(=O)O | 0.0 |
| CC#C[C@H](O)/C=C\CC(=O)O | 1.0 |

## C12H11NO2 (±3 kJ/mol)

| isomer | enthalpy above the lowest of these (kJ/mol) |
| --- | --- |
| CC(=O)CCC(=O)c1ccc(C#N)cc1 | 0.0 |
| C#C[C@](O)(C#N)Cc1ccc(OC)cc1 | 259.8 |

## C3H3BrClN (±0.7 kJ/mol)

| isomer | enthalpy above the lowest of these (kJ/mol) |
| --- | --- |
| Cl/N=C/C=C/Br | 0.1 |
| Cl/N=C\C=C\Br | 3.5 |
| Cl/N=C\C=C/Br | 4.1 |
| Cl/N=C/C=C\Br | 0.0 |

## C12H17N3O3 (±1.2 kJ/mol)

| isomer | enthalpy above the lowest of these (kJ/mol) |
| --- | --- |
| CC(=O)N[C@H](C(=O)[C@@H]1CCCO1)c1[nH]ccc1N | 3.0 |
| CC(=O)N[C@H](C(=O)[C@H]1CCCO1)c1[nH]ccc1N | 0.0 |